Bond lengths and angles, computed (isolated molecules, atoms numbered as in the SMILES, hydrogens last)

C=Cc1cn[nH]c1:

bond: length (Å)
C1=C2: 1.336
C2-C3: 1.455
C3:C4: 1.417
C4:N5: 1.326
N5:N6: 1.345
N6:C7: 1.350
C7:C3: 1.381

angle: value (degrees)
C1-C2-C3: 125.3
C2-C3-C4: 129.8
C2-C3-C7: 126.5
C4-C3-C7: 103.7
C3-C4-N5: 112.2
C4-N5-N6: 104.3
N5-N6-C7: 113.0
N6-C7-C3: 106.8

C=Cc1cn[nH]c1[C@](O)(CC)C(=O)OCOCC:

bond: length (Å)
C1=C2: 1.338
C2-C3: 1.457
C3:C4: 1.417
C4:N5: 1.325
N5:N6: 1.341
N6:C7: 1.349
C7-C8: 1.511
C8-O9: 1.413
C8-C10: 1.534
C10-C11: 1.520
C8-C12: 1.531
C12=O13: 1.205
C12-O14: 1.331
O14-C15: 1.447
C15-O16: 1.370
O16-C17: 1.434
C17-C18: 1.514
C7:C3: 1.391

angle: value (degrees)
C1-C2-C3: 124.7
C2-C3-C4: 127.1
C2-C3-C7: 129.3
C4-C3-C7: 103.5
C3-C4-N5: 112.4
C4-N5-N6: 104.1
N5-N6-C7: 113.7
N6-C7-C8: 118.5
N6-C7-C3: 106.2
C8-C7-C3: 135.3
C7-C8-O9: 108.0
C7-C8-C10: 112.6
C7-C8-C12: 109.9
O9-C8-C10: 109.4